Enthalpies of isomers (calculated, isolated molecules, 298.15 K)

**C12H19F3N2O (±1.2 kJ/mol)**

{"isomer": "FC(F)(F)O[C@@H]1C[C@@H]2CCNC[C@@H]2[C@@H]2NCC[C@H]21", "delta_h_relative_to_the_lowest_isomer_listed_kj_per_mol": 35.4}
{"isomer": "FC(F)(F)O[C@@H]1C[C@@H]2CCNC[C@@H]2[C@H]2NCC[C@H]21", "delta_h_relative_to_the_lowest_isomer_listed_kj_per_mol": 11.7}
{"isomer": "FC(F)(F)O[C@@H]1C[C@@H]2CCNC[C@H]2[C@@H]2NCC[C@H]21", "delta_h_relative_to_the_lowest_isomer_listed_kj_per_mol": 0.0}
{"isomer": "FC(F)(F)O[C@@H]1C[C@@H]2CCNC[C@@H]2[C@H]2NCC[C@@H]21", "delta_h_relative_to_the_lowest_isomer_listed_kj_per_mol": 36.2}

**C10H15N5O4S (±4 kJ/mol)**

{"isomer": "CO[C@@]1([C@@H](O)c2ccncn2)SCC[C@]1(NN)[N+](=O)[O-]", "delta_h_relative_to_the_lowest_isomer_listed_kj_per_mol": 406.6}
{"isomer": "CCS(=O)(=O)c1nc([N+](=O)[O-])nc2c1[C@@H](NN)CCC2", "delta_h_relative_to_the_lowest_isomer_listed_kj_per_mol": 394.6}
{"isomer": "CS[C@@H]1C[C@@](/N=C(/C(=O)O)c2nnno2)(NO)C[C@H]1C", "delta_h_relative_to_the_lowest_isomer_listed_kj_per_mol": 357.0}
{"isomer": "CC(=O)NCC(C)(C)n1nc(C#CO)c(S(N)(=O)=O)n1", "delta_h_relative_to_the_lowest_isomer_listed_kj_per_mol": 244.2}
{"isomer": "COC[C@@](C#N)(c1nnon1)S(=O)(=O)[C@@H]1CCCNC1", "delta_h_relative_to_the_lowest_isomer_listed_kj_per_mol": 425.7}
{"isomer": "O=C(Nc1nnsn1)N[C@@H]1C[C@@H]2C[C@H](CO)CO[C@@H]2O1", "delta_h_relative_to_the_lowest_isomer_listed_kj_per_mol": 46.4}
{"isomer": "C[C@@H](CC=O)n1cnc(C(=O)O[C@H](CN)SC(N)=O)n1", "delta_h_relative_to_the_lowest_isomer_listed_kj_per_mol": 0.0}
{"isomer": "CNc1ccncc1C(=O)N[C@@]1(S(N)(=O)=O)CCNO1", "delta_h_relative_to_the_lowest_isomer_listed_kj_per_mol": 139.2}